Electron affinities of radicals, calculated (gas phase, 298.15 K, from a machine-learned potential, ±2 kJ/mol):

radical: anion, electron affinity (kJ/mol)
[C]#CC1CCCC(Br)C1: [C-]#CC1CCCC(Br)C1, 311
[CH2]C(=O)CCSCCO: [CH2-]C(=O)CCSCCO, 249
CC(=O)[CH]CSCCO: CC(=O)[CH-]CSCCO, 248
CC(=O)CCSCC[O]: CC(=O)CCSCC[O-], 250